Conformers (computed, gas phase, atoms numbered as in the SMILES, hydrogens last, from a machine-learned potential, ±0.1 kcal/mol):

CSC1=CCC[C@@H]1C

conformer	shape	energy above the lowest (kcal/mol)
1	C1-S2-C3-C4 1°	0.00
2	C1-S2-C3-C4 -145°	1.43

CCOc1nnn(C(=O)O)n1

conformer	shape	energy above the lowest (kcal/mol)
1	C1-C2-O3-C4 180°; C2-O3-C4-N5 -180°; N6-N7-C8-O9 -180°; N7-C8-O10-H17 0°; hydrogen bond O10-H···N6 2.02 Å	0.00
2	C1-C2-O3-C4 -79°; C2-O3-C4-N5 179°; N6-N7-C8-O9 179°; N7-C8-O10-H17 0°; hydrogen bond O10-H···N6 2.03 Å	0.44
3	C1-C2-O3-C4 180°; C2-O3-C4-N5 0°; N6-N7-C8-O9 0°; N7-C8-O10-H17 0°; hydrogen bond O10-H···N11 2.01 Å	0.47
4	C1-C2-O3-C4 79°; C2-O3-C4-N5 2°; N6-N7-C8-O9 0°; N7-C8-O10-H17 0°; hydrogen bond O10-H···N11 2.01 Å	0.68
5	C1-C2-O3-C4 180°; C2-O3-C4-N5 -179°; N6-N7-C8-O9 0°; N7-C8-O10-H17 0°; hydrogen bond O10-H···N11 2.02 Å	0.88

N#CC[C@@H]1CC[C@H](c2ccccc2)C1

conformer	shape	energy above the lowest (kcal/mol)
1	C2-C3-C4-C5 61°; C6-C7-C8-C9 118°	0.00
2	C2-C3-C4-C5 59°; C6-C7-C8-C9 -56°	0.30
3	C2-C3-C4-C5 -61°; C6-C7-C8-C9 131°	0.52
4	C2-C3-C4-C5 -180°; C6-C7-C8-C9 124°	0.53
5	C2-C3-C4-C5 -180°; C6-C7-C8-C9 -62°	0.54

CCOC[C@@H]1CC[C@@H](SC)O1

conformer	shape	energy above the lowest (kcal/mol)
1	C1-C2-O3-C4 -179°; C2-O3-C4-C5 -178°; O3-C4-C5-C6 -63°; C7-C8-S9-C10 -180°	0.00
2	C1-C2-O3-C4 179°; C2-O3-C4-C5 178°; O3-C4-C5-C6 47°; C7-C8-S9-C10 -180°	0.55
3	C1-C2-O3-C4 -78°; C2-O3-C4-C5 175°; O3-C4-C5-C6 46°; C7-C8-S9-C10 175°	0.93
4	C1-C2-O3-C4 180°; C2-O3-C4-C5 178°; O3-C4-C5-C6 54°; C7-C8-S9-C10 -176°	1.51
5	C1-C2-O3-C4 -179°; C2-O3-C4-C5 176°; O3-C4-C5-C6 51°; C7-C8-S9-C10 58°	1.74